Enthalpies of isomers, calculated (isolated molecules, 298.15 K, ±0.9 kJ/mol)

C10H16F2:

| isomer | enthalpy above the lowest of these (kJ/mol) |
| --- | --- |
| FC(F)[C@H]1CCC[C@@H]2CCC[C@H]21 | 13.0 |
| FC(F)[C@H]1CCC[C@@H]2CCC[C@@H]21 | 6.1 |
| FC(F)[C@H]1CCC[C@H]2CCC[C@H]21 | 2.7 |
| FC(F)[C@H]1CCC[C@H]2CCC[C@@H]21 | 0.0 |

C7H7NO4:

| isomer | enthalpy above the lowest of these (kJ/mol) |
| --- | --- |
| N#CC[C@H]1COC(=O)[C@H]1C(=O)O | 6.5 |
| N#CC[C@H]1COC(=O)[C@@H]1C(=O)O | 0.0 |